## Calculated enthalpies of isomers (gas phase, 298.15 K, from a machine-learned potential, ±1.4 kJ/mol)

### C9H14

isomer: ΔH relative to the lowest isomer listed (kJ/mol)
C#C[C@H]1CC[C@H](CC)C1: 45
C#C[C@H]1CCC[C@@H]1CC: 41
C#C[C@H]1CCC[C@@H](C)C1: 16
C=C[C@H]1CC[C@@H](C=C)C1: 0

### C4H5BrN2S

CC#CNC(=S)NBr: 182
CSc1cc(Br)n[nH]1: 2
CSc1cc(Br)[nH]n1: 0

### C8H12BF2N5O4

C=C[C@H]1[C@H](B(O)O)N[C@]1(O)N[C@@H](c1nnno1)C(F)F: 15
C=C[C@H]1[C@H](B(O)O)N[C@@]1(O)N[C@H](c1nnno1)C(F)F: 13
C=C[C@H]1[C@H](B(O)O)N[C@]1(O)N[C@H](c1nnno1)C(F)F: 4
C=C[C@H]1[C@H](B(O)O)N[C@@]1(O)N[C@@H](c1nnno1)C(F)F: 0

### C8H13ClO2

C=C[C@H](COC)O/C=C/CCl: 1
C=C[C@H](COC)O/C=C\CCl: 0